**Enthalpies of isomers (calculated, gas phase, 298.15 K)**

C5H5NO2 (±0.4 kcal/mol):

isomer: relative enthalpy (kcal/mol)
Nc1ccc(C=O)o1: 0.0
N#C[C@@H](C=O)CC=O: 5.6
N#C/C=C/OCC=O: 21.4
C=Cc1cc(O)no1: 27.1
O=c1ccn(O)cc1: 30.6
COC(=C=O)CC#N: 35.1
C#C[C@@H]1CN1C(=O)O: 38.1
C#CN1C[C@@H]1C(=O)O: 48.1

C5H6ClFO2 (±0.19 kcal/mol):

O=C(/C=C(\O)CF)CCl: 0.0
O=C(/C=C(/O)CF)CCl: 6.5

C8H17N (±0.19 kcal/mol):

CC/N=C/CC(C)(C)C: 0.0
CC/N=C\CC(C)(C)C: 3.5

C4H7F2NS (±0.18 kcal/mol):

CS[C@@H]1C[N@@]1C(F)F: 0.0
CS[C@@H]1C[N@]1C(F)F: 1.0